**Computed bonds broken and formed (isolated molecules, 298.15 K, bond dissociation enthalpies in kJ/mol, ±2 kJ/mol)**

CC(=O)CC(=O)NCc1ccc(C#N)cc1 + Br -> CC(=O)CC(=O)NCBr + N#Cc1ccccc1
Broken: C-C in CC(=O)CC(=O)NCc1ccc(C#N)cc1 404.7, Br-H in Br 364.7
Formed: C-Br in CC(=O)CC(=O)NCBr 268.5, C-H in N#Cc1ccccc1 473.4
ΔH = 769.4 - 741.9 = 27.5 kJ/mol

C#CCCOS(=O)(=O)O + [H][H] -> O=S(=O)(O)O + C#CCC
Broken: O-C in C#CCCOS(=O)(=O)O 379.8, H-H in [H][H] 435.4
Formed: O-H in O=S(=O)(O)O 459.1, C-H in C#CCC 428.2
ΔH = 815.2 - 887.3 = -72.1 kJ/mol